Bond strengths (computed, isolated molecules, 298.15 K, ±0.4 kcal/mol)

CSCC=NCCl:

{"bond": "C-S", "radicals_formed": "C[S] + [CH2]C=NCCl", "bond_dissociation_enthalpy_kcal_per_mol": 60.6}
{"bond": "C-Cl", "radicals_formed": "[CH2]N=CCSC + chlorine atom ([Cl])", "bond_dissociation_enthalpy_kcal_per_mol": 71.9}
{"bond": "C-N", "radicals_formed": "CSCC=[N] + [CH2]Cl", "bond_dissociation_enthalpy_kcal_per_mol": 73.5}
{"bond": "C-S", "radicals_formed": "methyl radical ([CH3]) + [S]CC=NCCl", "bond_dissociation_enthalpy_kcal_per_mol": 75.7}
{"bond": "C-H", "radicals_formed": "CS[CH]C=NCCl + hydrogen atom ([H])", "bond_dissociation_enthalpy_kcal_per_mol": 81.3}
{"bond": "C-H", "radicals_formed": "CSCC=N[CH]Cl + hydrogen atom ([H])", "bond_dissociation_enthalpy_kcal_per_mol": 85.3}
{"bond": "C-C", "radicals_formed": "[CH2]SC + [CH]=NCCl", "bond_dissociation_enthalpy_kcal_per_mol": 85.4}
{"bond": "C-H", "radicals_formed": "[CH2]SCC=NCCl + hydrogen atom ([H])", "bond_dissociation_enthalpy_kcal_per_mol": 94.8}
{"bond": "C-H", "radicals_formed": "CSC[C]=NCCl + hydrogen atom ([H])", "bond_dissociation_enthalpy_kcal_per_mol": 99.2}

CSCC=NCF:

{"bond": "C-S", "radicals_formed": "C[S] + [CH2]C=NCF", "bond_dissociation_enthalpy_kcal_per_mol": 62.6}
{"bond": "C-S", "radicals_formed": "methyl radical ([CH3]) + FCN=CC[S]", "bond_dissociation_enthalpy_kcal_per_mol": 74.9}
{"bond": "C-N", "radicals_formed": "CSCC=[N] + [CH2]F", "bond_dissociation_enthalpy_kcal_per_mol": 81.1}
{"bond": "C-H", "radicals_formed": "CS[CH]C=NCF + hydrogen atom ([H])", "bond_dissociation_enthalpy_kcal_per_mol": 83.5}
{"bond": "C-H", "radicals_formed": "CSCC=N[CH]F + hydrogen atom ([H])", "bond_dissociation_enthalpy_kcal_per_mol": 85.3}
{"bond": "C-C", "radicals_formed": "[CH2]SC + [CH]=NCF", "bond_dissociation_enthalpy_kcal_per_mol": 86.0}
{"bond": "C-H", "radicals_formed": "[CH2]SCC=NCF + hydrogen atom ([H])", "bond_dissociation_enthalpy_kcal_per_mol": 94.2}
{"bond": "C-H", "radicals_formed": "CSC[C]=NCF + hydrogen atom ([H])", "bond_dissociation_enthalpy_kcal_per_mol": 101.0}
{"bond": "C-F", "radicals_formed": "[CH2]N=CCSC + fluorine atom ([F])", "bond_dissociation_enthalpy_kcal_per_mol": 104.3}

CSCC=NCOC(C)=O:

{"bond": "C-S", "radicals_formed": "C[S] + [CH2]C=NCOC(C)=O", "bond_dissociation_enthalpy_kcal_per_mol": 63.9}
{"bond": "C-S", "radicals_formed": "methyl radical ([CH3]) + CC(=O)OCN=CC[S]", "bond_dissociation_enthalpy_kcal_per_mol": 75.6}
{"bond": "C-N", "radicals_formed": "CSCC=[N] + [CH2]OC(C)=O", "bond_dissociation_enthalpy_kcal_per_mol": 76.9}
{"bond": "C-O", "radicals_formed": "[CH2]N=CCSC + CC([O])=O", "bond_dissociation_enthalpy_kcal_per_mol": 78.7}
{"bond": "C-H", "radicals_formed": "CS[CH]C=NCOC(C)=O + hydrogen atom ([H])", "bond_dissociation_enthalpy_kcal_per_mol": 83.9}
{"bond": "C-H", "radicals_formed": "CSCC=N[CH]OC(C)=O + hydrogen atom ([H])", "bond_dissociation_enthalpy_kcal_per_mol": 84.6}
{"bond": "C-C", "radicals_formed": "[CH2]SC + [CH]=NCOC(C)=O", "bond_dissociation_enthalpy_kcal_per_mol": 85.5}
{"bond": "C-C", "radicals_formed": "CSCC=NCO[C]=O + methyl radical ([CH3])", "bond_dissociation_enthalpy_kcal_per_mol": 94.7}
{"bond": "C-H", "radicals_formed": "[CH2]SCC=NCOC(C)=O + hydrogen atom ([H])", "bond_dissociation_enthalpy_kcal_per_mol": 94.8}
{"bond": "C-O", "radicals_formed": "CSCC=NC[O] + acetyl radical (C[C]=O)", "bond_dissociation_enthalpy_kcal_per_mol": 98.3}
{"bond": "C-H", "radicals_formed": "[CH2]C(=O)OCN=CCSC + hydrogen atom ([H])", "bond_dissociation_enthalpy_kcal_per_mol": 98.6}
{"bond": "C-H", "radicals_formed": "CSC[C]=NCOC(C)=O + hydrogen atom ([H])", "bond_dissociation_enthalpy_kcal_per_mol": 99.0}

CSCC=NCS:

{"bond": "C-S", "radicals_formed": "[CH2]N=CCSC + sulfanyl radical ([SH])", "bond_dissociation_enthalpy_kcal_per_mol": 62.9}
{"bond": "C-S", "radicals_formed": "C[S] + [CH2]C=NCS", "bond_dissociation_enthalpy_kcal_per_mol": 63.0}
{"bond": "C-N", "radicals_formed": "CSCC=[N] + [CH2]S", "bond_dissociation_enthalpy_kcal_per_mol": 69.4}
{"bond": "C-S", "radicals_formed": "methyl radical ([CH3]) + [S]CC=NCS", "bond_dissociation_enthalpy_kcal_per_mol": 75.6}
{"bond": "C-H", "radicals_formed": "CSCC=N[CH]S + hydrogen atom ([H])", "bond_dissociation_enthalpy_kcal_per_mol": 83.1}
{"bond": "C-H", "radicals_formed": "CS[CH]C=NCS + hydrogen atom ([H])", "bond_dissociation_enthalpy_kcal_per_mol": 84.0}
{"bond": "C-C", "radicals_formed": "[CH2]SC + [CH]=NCS", "bond_dissociation_enthalpy_kcal_per_mol": 84.9}
{"bond": "S-H", "radicals_formed": "CSCC=NC[S] + hydrogen atom ([H])", "bond_dissociation_enthalpy_kcal_per_mol": 87.5}
{"bond": "C-H", "radicals_formed": "[CH2]SCC=NCS + hydrogen atom ([H])", "bond_dissociation_enthalpy_kcal_per_mol": 94.9}
{"bond": "C-H", "radicals_formed": "CSC[C]=NCS + hydrogen atom ([H])", "bond_dissociation_enthalpy_kcal_per_mol": 99.0}